Bond dissociation enthalpy by substituent (calculated, gas phase, 298.15 K, from a machine-learned potential, ±2 kJ/mol)

| substituent | molecule | product | bond dissociation enthalpy (kJ/mol) |
| --- | --- | --- | --- |
| dimethylphosphino | C#Cc1ccc(P(C)C)[nH]1 | C#Cc1[c]cc(P(C)C)[nH]1 + [H] | 500 |
| aminomethyl | C#Cc1ccc(CN)[nH]1 | C#Cc1[c]cc(CN)[nH]1 + [H] | 501 |
| tert-butyl | C#Cc1ccc(C(C)(C)C)[nH]1 | C#Cc1[c]cc(C(C)(C)C)[nH]1 + [H] | 502 |
| isopropyl | C#Cc1ccc(C(C)C)[nH]1 | C#Cc1[c]cc(C(C)C)[nH]1 + [H] | 502 |
| ethyl | C#Cc1ccc(CC)[nH]1 | C#Cc1[c]cc(CC)[nH]1 + [H] | 502 |
| mercapto | C#Cc1ccc(S)[nH]1 | C#Cc1[c]cc(S)[nH]1 + [H] | 502 |
| methyl | C#Cc1ccc(C)[nH]1 | C#Cc1[c]cc(C)[nH]1 + [H] | 502 |
| H | C#Cc1ccc[nH]1 | C#Cc1[c]cc[nH]1 + [H] | 502 |
| hydroxymethyl | C#Cc1ccc(CO)[nH]1 | C#Cc1[c]cc(CO)[nH]1 + [H] | 502 |
| 2-furyl | C#Cc1ccc(-c2ccco2)[nH]1 | C#Cc1[c]cc(-c2ccco2)[nH]1 + [H] | 503 |
| trifluoromethyl | C#Cc1ccc(C(F)(F)F)[nH]1 | C#Cc1[c]cc(C(F)(F)F)[nH]1 + [H] | 505 |

| substituent | molecule | product | bond dissociation enthalpy (kJ/mol) |
| --- | --- | --- | --- |
| chloro | CC(=O)NCS(=O)(=O)NCCl | CC(=O)NC[S](=O)=O + [NH]CCl | 303 |
| hydroxymethyl | CC(=O)NCS(=O)(=O)NCCO | CC(=O)NC[S](=O)=O + [NH]CCO | 311 |
| methoxycarbonyl | COC(=O)CNS(=O)(=O)CNC(C)=O | COC(=O)C[NH] + CC(=O)NC[S](=O)=O | 313 |
| tert-butyl | CC(=O)NCS(=O)(=O)NCC(C)(C)C | CC(=O)NC[S](=O)=O + CC(C)(C)C[NH] | 314 |
| methylsulfonyl | CC(=O)NCS(=O)(=O)NCS(C)(=O)=O | CC(=O)NC[S](=O)=O + CS(=O)(=O)C[NH] | 316 |
| methoxy | COCNS(=O)(=O)CNC(C)=O | COC[NH] + CC(=O)NC[S](=O)=O | 317 |
| carbamoyl | CC(=O)NCS(=O)(=O)NCC(N)=O | CC(=O)NC[S](=O)=O + [NH]CC(N)=O | 318 |
| vinyl | C=CCNS(=O)(=O)CNC(C)=O | C=CC[NH] + CC(=O)NC[S](=O)=O | 319 |
| carboxy | CC(=O)NCS(=O)(=O)NCC(=O)O | CC(=O)NC[S](=O)=O + [NH]CC(=O)O | 320 |
| dimethylamino | CC(=O)NCS(=O)(=O)NCN(C)C | CC(=O)NC[S](=O)=O + CN(C)C[NH] | 321 |
| cyclopropyl | CC(=O)NCS(=O)(=O)NCC1CC1 | CC(=O)NC[S](=O)=O + [NH]CC1CC1 | 322 |
| aminomethyl | CC(=O)NCS(=O)(=O)NCCN | CC(=O)NC[S](=O)=O + [NH]CCN | 324 |

| substituent | molecule | product | bond dissociation enthalpy (kJ/mol) |
| --- | --- | --- | --- |
| tert-butyl | CC(C)(C)c1ccc(CN)cn1 | CC(C)(C)c1c[c]c(CN)cn1 + [H] | 467 |
| isopropyl | CC(C)c1ccc(CN)cn1 | CC(C)c1c[c]c(CN)cn1 + [H] | 468 |
| benzyl | NCc1ccc(Cc2ccccc2)nc1 | NCc1[c]cc(Cc2ccccc2)nc1 + [H] | 468 |
| H | NCc1cccnc1 | NCc1[c]ccnc1 + [H] | 469 |
| phenyl | NCc1ccc(-c2ccccc2)nc1 | NCc1[c]cc(-c2ccccc2)nc1 + [H] | 469 |
| vinyl | C=Cc1ccc(CN)cn1 | C=Cc1c[c]c(CN)cn1 + [H] | 469 |
| hydroxy | NCc1ccc(O)nc1 | NCc1[c]cc(O)nc1 + [H] | 469 |
| methoxy | COc1ccc(CN)cn1 | COc1c[c]c(CN)cn1 + [H] | 470 |
| mercapto | NCc1ccc(S)nc1 | NCc1[c]cc(S)nc1 + [H] | 470 |
| methoxycarbonyl | COC(=O)c1ccc(CN)cn1 | COC(=O)c1c[c]c(CN)cn1 + [H] | 471 |
| carboxy | NCc1ccc(C(=O)O)nc1 | NCc1[c]cc(C(=O)O)nc1 + [H] | 472 |
| cyano | N#Cc1ccc(CN)cn1 | N#Cc1c[c]c(CN)cn1 + [H] | 474 |